Geometry of C[Si](C)(C)c1ncnc(OC(F)(F)F)c1S(C)(=O)=O, C9H13F3N2O3SSi (computed, gas phase, Å, at the energy minimum)

32
C9H13F3N2O3SSi
H 1.477 -2.076 1.695
C -0.850 -0.042 0.050
C 2.916 0.148 -0.542
C -2.153 0.695 -1.696
F 0.528 2.011 -4.406
O 2.013 2.399 0.405
N -1.188 1.399 -2.295
H 0.583 -2.907 0.407
C -2.468 -2.229 1.297
Si -0.887 -1.274 1.543
H -0.078 0.157 3.409
S 1.713 1.003 0.422
H -3.122 0.716 -2.176
C 0.191 0.748 -0.454
F 2.045 3.313 -3.633
N -2.041 -0.036 -0.601
H -2.495 -2.729 0.330
F -0.023 3.742 -3.252
H 3.860 0.284 -0.017
H -1.190 -1.107 3.961
H -3.342 -1.582 1.358
C 0.866 2.777 -3.382
C -0.037 1.408 -1.670
C -0.991 -0.380 3.170
O 1.024 2.054 -2.227
O 1.586 0.320 1.675
H -1.822 0.327 3.161
H -2.547 -2.990 2.077
H 2.649 -0.905 -0.580
H 0.305 -3.338 2.085
H 2.962 0.593 -1.530
C 0.517 -2.500 1.418

Rotational constants (GHz): 0.570, 0.217, 0.178